# Bond lengths and angles (calculated, isolated molecules, atoms numbered as in the SMILES, hydrogens last)

## O=C(c1nn[nH]n1)[C@@H]1C[C@H]1/C=C/N=N/c1ncccn1

bond: length (Å)
O1=C2: 1.211
C2-C3: 1.488
C3:N4: 1.357
N4:N5: 1.302
N5:N6: 1.325
N6:N7: 1.316
C2-C8: 1.480
C8-C9: 1.502
C9-C10: 1.493
C10-C11: 1.463
C11=C12: 1.339
C12-N13: 1.401
N13=N14: 1.253
N14-C15: 1.428
C15:N16: 1.330
N16:C17: 1.333
C17:C18: 1.387
C18:C19: 1.387
C19:N20: 1.333
N7:C3: 1.330
C10-C8: 1.533
N20:C15: 1.330

angle: value (degrees)
O1-C2-C3: 120.5
O1-C2-C8: 123.1
C3-C2-C8: 116.4
C2-C3-N4: 124.3
C2-C3-N7: 123.3
N4-C3-N7: 112.3
C3-N4-N5: 106.2
N4-N5-N6: 105.8
N5-N6-N7: 114.8
N6-N7-C3: 100.9
C2-C8-C9: 117.3
C2-C8-C10: 115.0
C9-C8-C10: 58.9
C8-C9-C10: 61.6

## O=C(c1nnc(C(F)(F)F)s1)n1nccn1

bond: length (Å)
O1=C2: 1.191
C2-C3: 1.498
C3:N4: 1.311
N4:N5: 1.352
N5:C6: 1.303
C6-C7: 1.506
C7-F8: 1.337
C7-F9: 1.330
C7-F10: 1.324
C6:S11: 1.707
C2-N12: 1.424
N12:N13: 1.335
N13:C14: 1.321
C14:C15: 1.411
C15:N16: 1.320
S11:C3: 1.722
N16:N12: 1.338

angle: value (degrees)
O1-C2-C3: 122.8
O1-C2-N12: 120.7
C3-C2-N12: 116.4
C2-C3-N4: 116.9
C2-C3-S11: 128.8
N4-C3-S11: 114.3
C3-N4-N5: 112.6
N4-N5-C6: 111.5
N5-C6-C7: 121.2
N5-C6-S11: 115.8
C7-C6-S11: 123.0
C6-C7-F8: 110.0
C6-C7-F9: 111.1
C6-C7-F10: 111.4

## O=C(c1nnc(NO)[nH]1)N(COc1cccnn1)c1c[nH]nn1

bond: length (Å)
O1=C2: 1.220
C2-C3: 1.477
C3:N4: 1.306
N4:N5: 1.382
N5:C6: 1.311
C6-N7: 1.386
N7-O8: 1.426
C6:N9: 1.350
C2-N10: 1.375
N10-C11: 1.448
C11-O12: 1.434
O12-C13: 1.340
C13:C14: 1.408
C14:C15: 1.365
C15:C16: 1.404
C16:N17: 1.319
N17:N18: 1.344
N10-C19: 1.404
C19:C20: 1.375
C20:N21: 1.353
N21:N22: 1.333
N22:N23: 1.303
N9:C3: 1.360
N18:C13: 1.317
N23:C19: 1.359

angle: value (degrees)
O1-C2-C3: 119.7
O1-C2-N10: 122.5
C3-C2-N10: 117.7
C2-C3-N4: 129.6
C2-C3-N9: 119.3
N4-C3-N9: 110.7
C3-N4-N5: 107.2
N4-N5-C6: 106.4
N5-C6-N7: 126.8
N5-C6-N9: 111.4
N7-C6-N9: 121.8
C6-N7-O8: 109.9
C6-N9-C3: 104.2
C2-N10-C11: 124.4

## O=C(c1nnc2c(n1)OCCC2)[C@@H]1CC[C@H]2NCN[C@@H]2C1

bond: length (Å)
O1=C2: 1.208
C2-C3: 1.518
C3:N4: 1.326
N4:N5: 1.338
N5:C6: 1.319
C6:C7: 1.418
C7:N8: 1.310
C7-O9: 1.335
O9-C10: 1.438
C10-C11: 1.512
C11-C12: 1.522
C2-C13: 1.510
C13-C14: 1.545
C14-C15: 1.533
C15-C16: 1.509
C16-N17: 1.460
N17-C18: 1.482
C18-N19: 1.482
N19-C20: 1.461
C20-C21: 1.509
N8:C3: 1.339
C21-C13: 1.531
C12-C6: 1.498
C20-C16: 1.521

angle: value (degrees)
O1-C2-C3: 119.2
O1-C2-C13: 123.3
C3-C2-C13: 117.5
C2-C3-N4: 116.4
C2-C3-N8: 116.7
N4-C3-N8: 126.8
C3-N4-N5: 117.8
N4-N5-C6: 119.4
N5-C6-C7: 120.0
N5-C6-C12: 118.8
C7-C6-C12: 121.1
C6-C7-N8: 121.1
C6-C7-O9: 122.9
N8-C7-O9: 116.0

## O=C(c1nnc[nH]1)C(F)(F)F

bond: length (Å)
O1=C2: 1.207
C2-C3: 1.463
C3:N4: 1.313
N4:N5: 1.369
N5:C6: 1.314
C6:N7: 1.352
C2-C8: 1.544
C8-F9: 1.322
C8-F10: 1.329
C8-F11: 1.329
N7:C3: 1.360

angle: value (degrees)
O1-C2-C3: 121.8
O1-C2-C8: 120.8
C3-C2-C8: 117.4
C2-C3-N4: 128.1
C2-C3-N7: 121.4
N4-C3-N7: 110.5
C3-N4-N5: 107.1
N4-N5-C6: 107.2
N5-C6-N7: 110.7
C6-N7-C3: 104.4
C2-C8-F9: 110.0
C2-C8-F10: 110.3
C2-C8-F11: 110.4
F9-C8-F10: 108.6

## O=C(c1nnc[nH]1)[C@@]12CCCCC[C@@H]1CCCCN2/C=N\O

bond: length (Å)
O1=C2: 1.208
C2-C3: 1.496
C3:N4: 1.314
N4:N5: 1.375
N5:C6: 1.309
C6:N7: 1.356
C2-C8: 1.544
C8-C9: 1.540
C9-C10: 1.533
C10-C11: 1.528
C11-C12: 1.529
C12-C13: 1.529
C13-C14: 1.537
C14-C15: 1.538
C15-C16: 1.530
C16-C17: 1.525
C17-C18: 1.524
C18-N19: 1.472
N19-C20: 1.380
C20=N21: 1.285
N21-O22: 1.421
N7:C3: 1.363
C14-C8: 1.544
N19-C8: 1.479

angle: value (degrees)
O1-C2-C3: 119.7
O1-C2-C8: 123.0
C3-C2-C8: 117.2
C2-C3-N4: 122.4
C2-C3-N7: 127.3
N4-C3-N7: 110.3
C3-N4-N5: 107.3
N4-N5-C6: 107.0
N5-C6-N7: 110.9
C6-N7-C3: 104.5
C2-C8-C9: 107.1
C2-C8-C14: 109.8
C2-C8-N19: 103.0
C9-C8-C14: 114.6